# Vibrations, computed (isolated molecules, harmonic)

## ONc1[nH]nnc1/C=N/[C@H]1CNCC[C@H]2NCCC[C@@H]21, C12H21N7O

Frequencies (harmonic, cm-1): 18, 36, 39, 73, 101, 112, 130, 140, 188, 198, 207, 235, 280, 299, 317, 328, 345, 371, 379, 390, 412, 447, 456, 486, 516, 533, 538, 577, 584, 604, 684, 720, 739, 756, 772, 820, 831, 869, 878, 889, 912, 923, 932, 980, 987, 999, 1008, 1010, 1022, 1048, 1061, 1062, 1073, 1090, 1128, 1140, 1149, 1157, 1172, 1191, 1206, 1240, 1247, 1253, 1261, 1267, 1276, 1283, 1296, 1308, 1326, 1330, 1348, 1362, 1373, 1380, 1382, 1384, 1391, 1392, 1396, 1403, 1410, 1423, 1463, 1483, 1484, 1489, 1500, 1503, 1506, 1508, 1524, 1562, 1648, 1687, 2961, 2972, 2984, 2989, 3005, 3018, 3021, 3024, 3034, 3060, 3060, 3072, 3072, 3080, 3087, 3088, 3473, 3478, 3570, 3666, 3715
Zero-point energy: 927 kJ/mol
Entropy at 298.15 K (vibrations below 60 cm^-1 counted as 60): 569.2 J/(mol K)
Rotational constants (GHz): 0.571, 0.170, 0.156

## ONc1[nH]nnc1/C=N/[C@H]1CNCC[C@@H]2NCCC[C@H]12, C12H21N7O

Frequencies (harmonic, cm-1): 18, 36, 52, 81, 96, 114, 141, 156, 178, 202, 207, 262, 296, 300, 315, 340, 353, 372, 391, 404, 414, 431, 462, 500, 528, 540, 551, 567, 621, 650, 688, 718, 738, 754, 762, 792, 827, 852, 884, 888, 905, 930, 938, 960, 988, 1004, 1008, 1018, 1022, 1035, 1046, 1051, 1072, 1084, 1092, 1116, 1141, 1158, 1168, 1195, 1206, 1222, 1248, 1254, 1267, 1268, 1284, 1298, 1319, 1324, 1336, 1342, 1362, 1366, 1372, 1375, 1376, 1385, 1392, 1398, 1405, 1408, 1418, 1425, 1452, 1483, 1487, 1489, 1495, 1497, 1499, 1512, 1521, 1571, 1643, 1678, 2913, 2934, 3011, 3015, 3017, 3024, 3036, 3040, 3060, 3064, 3068, 3081, 3081, 3088, 3090, 3105, 3454, 3521, 3527, 3674, 3819
Zero-point energy: 930 kJ/mol
Entropy at 298.15 K (vibrations below 60 cm^-1 counted as 60): 563.9 J/(mol K)
Rotational constants (GHz): 0.588, 0.191, 0.169

## ONc1c(/C=N/[C@H]2CCCO2)ncc2ccccc12, C14H15N3O2

Frequencies (harmonic, cm-1): 26, 36, 64, 69, 99, 129, 133, 175, 208, 229, 231, 263, 309, 326, 357, 394, 436, 443, 488, 513, 525, 547, 578, 600, 629, 642, 692, 725, 758, 762, 806, 814, 869, 870, 878, 885, 921, 930, 935, 944, 961, 976, 992, 1001, 1001, 1027, 1044, 1061, 1108, 1128, 1134, 1145, 1167, 1197, 1206, 1214, 1217, 1264, 1266, 1296, 1312, 1330, 1349, 1355, 1361, 1371, 1384, 1399, 1412, 1425, 1459, 1474, 1489, 1505, 1535, 1537, 1546, 1624, 1626, 1668, 1690, 3046, 3067, 3071, 3089, 3093, 3110, 3129, 3141, 3149, 3179, 3190, 3206, 3242, 3389, 3820
Zero-point energy: 726 kJ/mol
Entropy at 298.15 K (vibrations below 60 cm^-1 counted as 60): 533.4 J/(mol K)
Rotational constants (GHz): 0.953, 0.196, 0.172

## ONc1c(/C=N\[C@H]2CCCO2)ncc2ccccc12, C14H15N3O2

Frequencies (harmonic, cm-1): 33, 56, 71, 123, 129, 150, 165, 184, 195, 226, 250, 277, 319, 345, 395, 435, 458, 472, 503, 515, 552, 566, 622, 628, 661, 708, 719, 732, 754, 770, 798, 823, 848, 860, 877, 883, 907, 920, 933, 938, 943, 958, 975, 983, 987, 1008, 1039, 1055, 1079, 1088, 1122, 1140, 1158, 1189, 1205, 1214, 1216, 1266, 1268, 1298, 1310, 1329, 1355, 1357, 1382, 1398, 1406, 1413, 1420, 1432, 1469, 1475, 1490, 1507, 1508, 1534, 1535, 1618, 1623, 1671, 1711, 3050, 3068, 3071, 3091, 3095, 3101, 3131, 3150, 3152, 3179, 3190, 3205, 3230, 3508, 3599
Zero-point energy: 728 kJ/mol
Entropy at 298.15 K (vibrations below 60 cm^-1 counted as 60): 515.7 J/(mol K)
Rotational constants (GHz): 0.757, 0.291, 0.263